Distorted molecules, calculated forces (eV/Å, ±0.009) and positions (Å). Atoms in the order of the SMILES, hydrogens last

**CC#C[C@@H](O)/C=C/C(C)(C)C**

Energy above the relaxed shape: 1.823 eV

atom Fx Fy Fz x y z
C1 0.042 -0.010 -0.006 4.341 0.348 0.800
C2 -0.091 -0.003 -0.073 3.260 0.315 -0.179
C3 0.076 0.003 0.077 2.373 0.296 -0.997
C4 0.008 -0.014 -0.006 1.305 0.241 -2.002
O5 0.005 -0.004 0.008 1.520 -0.817 -2.935
C6 -0.028 0.020 0.022 -0.076 0.135 -1.409
C7 -0.208 0.030 -0.215 -0.351 0.070 -0.108
C8 1.099 1.295 2.129 -1.714 -0.058 0.521
C9 0.800 -6.621 -5.241 -2.868 0.141 -0.312
C10 0.907 0.354 1.171 -1.930 1.148 1.440
C11 -0.243 0.032 -0.210 -1.732 -1.336 1.365
H12 0.001 0.005 0.001 4.809 1.330 0.822
H13 -0.011 -0.002 0.019 3.969 0.124 1.798
H14 -0.011 0.008 -0.002 5.106 -0.386 0.551
H15 -0.004 0.009 -0.006 1.357 1.144 -2.611
H16 -0.009 0.004 -0.008 1.525 -1.637 -2.433
H17 -0.058 -0.015 -0.009 -0.862 0.092 -2.153
H18 -0.077 -0.025 0.015 0.478 0.116 0.595
H19 -1.703 0.204 1.229 -3.794 -0.213 -0.007
H20 -0.018 2.057 -0.770 -2.860 0.791 -1.117
H21 -0.531 2.487 1.776 -2.714 -0.970 -1.177
H22 0.029 0.163 0.175 -1.141 1.213 2.190
H23 0.043 -0.021 -0.004 -2.886 1.061 1.960
H24 0.028 -0.026 -0.009 -1.933 2.076 0.869
H25 -0.016 -0.013 0.019 -2.684 -1.429 1.889
H26 -0.005 0.067 -0.041 -0.935 -1.323 2.108
H27 -0.025 0.015 -0.043 -1.598 -2.217 0.736

**CP(C)CC[C@@H](Br)CCO**

Energy above the relaxed shape: 1.538 eV

atom Fx Fy Fz x y z
C1 -1.179 2.032 0.803 2.256 0.656 -2.934
P2 1.041 0.384 -3.624 0.383 0.670 -2.572
C3 -1.578 -0.295 -1.618 0.192 2.378 -2.034
C4 -0.142 -0.199 2.526 0.331 -0.203 -1.090
C5 -0.878 2.307 -0.995 -1.023 -0.308 -0.462
C6 -0.252 -0.043 2.888 -1.186 -1.080 0.786
Br7 -0.300 0.183 -0.230 -0.789 -3.003 0.537
C8 -0.592 3.317 -2.844 -0.241 -0.631 1.993
C9 1.075 2.701 2.563 -0.572 -1.185 3.286
O10 -3.613 -1.681 3.737 -1.850 -0.769 3.575
H11 -0.254 -0.109 0.022 2.845 1.020 -2.080
H12 0.514 -1.425 -0.610 2.546 -0.328 -3.135
H13 -0.220 -0.609 0.165 2.477 1.354 -3.762
H14 1.240 0.855 1.558 0.825 2.550 -1.233
H15 0.093 0.296 0.171 -0.857 2.476 -1.753
H16 0.147 -0.068 0.473 0.354 3.028 -2.905
H17 0.954 -1.931 -0.699 0.672 -1.179 -1.177
H18 0.952 0.563 0.912 0.978 0.259 -0.391
H19 -0.534 -0.196 0.033 -1.678 -0.677 -1.242
H20 -0.065 -1.365 0.161 -1.337 0.775 -0.278
H21 1.615 -0.470 -0.534 -2.269 -0.989 1.150
H22 -0.031 -1.765 0.104 -0.352 0.531 2.024
H23 0.494 -0.485 -0.367 0.801 -0.752 1.770
H24 -0.242 -0.651 -1.323 0.094 -0.772 4.124
H25 0.335 -3.418 0.076 -0.500 -2.192 3.260
H26 1.422 2.070 -3.346 -2.212 -1.305 4.439

**CN(C)CC[C@@H](Cl)CC#N**

Energy above the relaxed shape: 0.240 eV

atom Fx Fy Fz x y z
C1 -0.015 -0.039 0.009 0.265 1.942 0.712
N2 0.006 -0.006 0.012 0.194 1.301 -0.591
C3 0.017 0.007 -0.011 0.519 2.260 -1.632
C4 -0.055 0.020 -0.023 1.086 0.155 -0.674
C5 -0.102 -0.200 0.225 0.615 -1.012 0.181
C6 -0.746 -0.384 -0.006 -0.794 -1.455 -0.159
Cl7 0.033 0.027 -0.106 -0.832 -2.192 -1.795
C8 5.300 1.597 1.923 -1.428 -2.514 0.793
C9 -0.525 -0.434 -0.727 -1.473 -1.904 2.157
N10 0.128 0.045 0.051 -1.553 -1.402 3.195
H11 0.016 0.012 0.004 1.286 2.274 0.952
H12 0.006 0.012 -0.014 -0.070 1.266 1.496
H13 -0.007 0.005 -0.002 -0.390 2.811 0.720
H14 0.004 -0.001 0.002 0.422 1.789 -2.608
H15 -0.010 -0.008 0.000 1.543 2.653 -1.534
H16 -0.007 0.008 -0.001 -0.173 3.098 -1.583
H17 0.000 0.001 0.000 1.123 -0.164 -1.717
H18 -0.008 -0.018 0.006 2.113 0.426 -0.378
H19 0.016 -0.011 0.000 1.300 -1.852 0.057
H20 0.011 -0.001 -0.012 0.633 -0.737 1.238
H21 0.040 0.051 -0.043 -1.449 -0.590 -0.217
H22 -0.853 0.408 -0.182 -0.689 -3.352 0.868
H23 -3.251 -1.092 -1.104 -2.328 -2.829 0.492